Calculated positions (Å), a relaxed molecule. Atoms in the order of the SMILES, hydrogens last

22
C8H13Br
C -1.56 -0.81 -0.63
C -0.15 -1.11 -0.16
C 0.63 -1.80 -1.29
C -0.20 -2.04 1.05
C 0.60 0.13 0.23
C 0.15 1.39 0.19
C 0.96 2.52 0.60
C 0.60 3.81 0.60
Br -1.10 4.42 0.06
H -2.15 -0.33 0.15
H -2.06 -1.74 -0.91
H -1.56 -0.16 -1.51
H 0.15 -2.74 -1.56
H 1.65 -2.02 -0.98
H 0.67 -1.17 -2.18
H -0.68 -2.98 0.78
H -0.76 -1.59 1.87
H 0.81 -2.27 1.41
H 1.62 -0.03 0.57
H -0.86 1.61 -0.14
H 1.97 2.31 0.93
H 1.26 4.61 0.91

Bonds of each atom but hydrogen, with their lengths:
C1: C2 1.52, H10 1.09, H11 1.09, H12 1.09
C2: C1 1.52, C3 1.54, C4 1.53, C5 1.50
C3: C2 1.54, H13 1.09, H14 1.09, H15 1.09
C4: C2 1.53, H16 1.09, H17 1.09, H18 1.10
C5: C2 1.50, C6 1.34, H19 1.09
C6: C5 1.34, C7 1.45, H20 1.09
C7: C6 1.45, C8 1.34, H21 1.08
C8: C7 1.34, Br9 1.89, H22 1.08
Br9: C8 1.89

Double bonds: C5=C6, C7=C8

SMILES: CC(C)(C)/C=C/C=C\Br